**Enthalpies of isomers (computed, gas phase, 298.15 K)**

C11H18F3N3 (±3 kJ/mol):

isomer: ΔH relative to the lowest isomer listed (kJ/mol)
- FC(F)(F)[C@]12CC[C@H]1[C@H]1NCCNC[C@@H]1CN2: 0
- CCN(NC(F)(F)F)[C@]1(CC)C[C@]1(C#N)CC: 70

C15H26F2N2S (±1.3 kJ/mol):

- NN[C@]12C[C@H]3CCC[C@H]3CC[C@H]1[C@H](C(F)F)CCCS2: 0
- NN[C@]12C[C@H]3CCC[C@H]3CC[C@H]1[C@@H](C(F)F)CCCS2: 1
- NN[C@]12C[C@H]3CCC[C@@H]3CC[C@H]1[C@H](C(F)F)CCCS2: 6
- NN[C@]12C[C@H]3CCC[C@H]3CC[C@@H]1[C@@H](C(F)F)CCCS2: 9

C6H8O4 (±0.8 kJ/mol):

- CC(=O)C[C@H]1O[C@H]1C(=O)O: 0
- CC(=O)C[C@H]1O[C@@H]1C(=O)O: 1

C15H22OS (±3 kJ/mol):

- CSc1cccc(CCCC2(O)CCCC2)c1: 0
- C=Cc1cccc(SC)c1C(C)(C)COCC: 155

C11H14OS (±1 kJ/mol):

- C[S@](=O)[C@@H]1C[C@H]1Cc1ccccc1: 0
- C[S@](=O)[C@H]1C[C@@H]1Cc1ccccc1: 5
- C[S@](=O)[C@H]1C[C@H]1Cc1ccccc1: 9
- C[S@](=O)[C@@H]1C[C@@H]1Cc1ccccc1: 11

C13H25N3O3 (±1.2 kJ/mol):

- CC(=O)[C@]1(CCN)C[C@](NO)(C(C)(C)C)[C@H]1C(N)=O: 0
- CC(=O)[C@]1(CCN)C[C@@](NO)(C(C)(C)C)[C@@H]1C(N)=O: 7
- CC(=O)[C@]1(CCN)C[C@@](NO)(C(C)(C)C)[C@H]1C(N)=O: 24
- CC(=O)[C@]1(CCN)C[C@](NO)(C(C)(C)C)[C@@H]1C(N)=O: 31